Isomers, calculated (isolated molecules, 298.15 K)

C12H14OSi (±0.2 kcal/mol)

| isomer | ΔH relative to the lowest isomer listed (kcal/mol) |
| --- | --- |
| [SiH3][C@H]1C=C[C@H](Oc2ccccc2)C=C1 | 0.0 |
| [SiH3][C@H]1C=C[C@@H](Oc2ccccc2)C=C1 | 0.5 |

C8H11NO3 (±0.5 kcal/mol)

| isomer | ΔH relative to the lowest isomer listed (kcal/mol) |
| --- | --- |
| CC(C)(C)c1nc(C(=O)O)co1 | 0.0 |
| CC(=O)CCC(=O)/N=C/[C@@H]1CO1 | 48.0 |

C18H29FN2O2S (±0.3 kcal/mol)

| isomer | ΔH relative to the lowest isomer listed (kcal/mol) |
| --- | --- |
| CC(=O)[C@@H]1CS[C@@H](F)CC[C@H]1C(=O)N[C@@H]1NCC[C@@H]2CCCC[C@H]21 | 0.0 |
| CC(=O)[C@@H]1CS[C@@H](F)CC[C@H]1C(=O)N[C@H]1NCC[C@H]2CCCC[C@H]21 | 3.6 |
| CC(=O)[C@@H]1CS[C@@H](F)CC[C@@H]1C(=O)N[C@@H]1NCC[C@H]2CCCC[C@H]21 | 3.7 |
| CC(=O)[C@@H]1CS[C@@H](F)CC[C@@H]1C(=O)N[C@@H]1NCC[C@@H]2CCCC[C@H]21 | 6.2 |

C22H19NO (±1 kcal/mol)

| isomer | ΔH relative to the lowest isomer listed (kcal/mol) |
| --- | --- |
| CC(C)c1cccc(C#Cc2ccc3ccccc3c2C(N)=O)c1 | 0.0 |
| C=Cc1cccc(CCCc2cc3cccnc3c3occc23)c1 | 0.9 |